Geometry and vibrations, calculated (gas phase, Å, at the energy minimum):

**CC(=O)N[C@]1(C(C)(C)C)OCC[C@@H]2C[C@H]3OCCC[C@@H]3CCC[C@H]21, C20H35NO3**

Frequencies (harmonic, cm-1): 27, 41, 53, 63, 69, 82, 118, 130, 138, 153, 176, 196, 200, 214, 223, 236, 259, 269, 284, 288, 305, 316, 325, 336, 338, 350, 353, 374, 394, 408, 430, 439, 452, 485, 496, 504, 514, 533, 544, 565, 574, 589, 606, 651, 706, 738, 767, 808, 838, 858, 868, 881, 888, 908, 925, 946, 946, 950, 956, 962, 966, 976, 990, 998, 1010, 1030, 1032, 1046, 1054, 1059, 1067, 1071, 1078, 1089, 1116, 1119, 1126, 1133, 1148, 1160, 1163, 1169, 1182, 1196, 1216, 1234, 1251, 1257, 1261, 1264, 1270, 1274, 1276, 1286, 1303, 1306, 1315, 1326, 1343, 1357, 1360, 1368, 1372, 1381, 1384, 1386, 1395, 1396, 1398, 1403, 1406, 1411, 1416, 1418, 1422, 1424, 1435, 1478, 1480, 1482, 1486, 1487, 1492, 1495, 1496, 1498, 1500, 1504, 1510, 1511, 1516, 1518, 1526, 1530, 1533, 1730, 2979, 2991, 3000, 3006, 3007, 3015, 3027, 3030, 3035, 3035, 3039, 3041, 3046, 3048, 3053, 3055, 3060, 3067, 3070, 3080, 3086, 3091, 3098, 3099, 3103, 3109, 3111, 3117, 3120, 3123, 3137, 3144, 3145, 3166, 3631
Zero-point energy: 1406.1 kJ/mol
Entropy at 298.15 K (vibrations below 60 cm^-1 counted as 60): 667.6 J/(mol K)
Rotational constants (GHz): 0.389, 0.180, 0.163

59
CC(=O)N[C@]1(C(C)(C)C)OCC[C@@H]2C[C@H]3OCCC[C@@H]3CCC[C@H]21
H 2.390 -3.322 1.763
H 0.827 1.738 -2.268
N 1.573 -1.772 -0.052
H -0.434 -0.234 -0.324
H 2.941 1.662 -1.367
C 1.377 -0.833 -1.188
H 3.034 1.751 1.098
C 0.445 0.292 -0.690
H 1.509 -3.636 -1.758
H -4.462 1.855 3.641
H 2.523 -2.097 0.004
O 2.685 -0.382 -1.488
H 1.578 -3.412 -3.502
O -1.304 0.821 3.351
H 0.732 -0.125 2.250
H -3.095 -0.203 3.302
H 4.256 0.647 -0.766
H 0.936 -4.321 1.575
C -1.117 0.839 1.932
C -2.650 0.694 3.753
H -0.767 -2.668 -3.260
C 1.303 -3.317 1.781
C 1.215 -0.870 -3.757
C 1.075 1.075 0.496
H -0.770 -2.593 -1.492
H -1.363 2.943 1.540
H -0.324 3.168 -0.677
H -0.611 0.769 -2.508
H 2.842 0.010 1.196
C 3.173 0.763 -0.787
H -3.784 2.984 1.484
C -1.875 2.010 1.276
H 0.908 -1.495 -4.597
H -2.634 0.564 4.834
H 2.276 -0.655 -3.860
H 0.762 1.597 2.541
C -2.043 1.930 -0.259
C -3.417 1.927 3.336
H -2.981 2.796 3.833
C -0.914 2.403 -1.185
H -3.872 1.238 1.369
H -1.364 2.911 -2.040
H -2.916 2.547 -0.484
H -1.519 -0.097 1.523
C 0.683 -2.367 0.780
H -1.202 -1.176 -2.437
C 1.770 -2.929 -2.544
C -3.313 2.061 1.827
C -0.538 -2.039 -2.398
H -2.339 0.909 -0.521
H 0.945 2.131 0.262
C 0.408 0.835 1.841
O -0.525 -2.178 0.770
C 2.589 0.887 0.600
H 2.837 -2.711 -2.485
H 0.669 0.064 -3.829
C -0.026 1.290 -1.752
H 0.958 -3.036 2.774
C 0.937 -1.642 -2.460

**CC(=O)N[C@]1([C@H](C)CCO)C[C@]2(S(N)(=O)=O)C[C@@H](C)[C@H]2C[C@]1(O)F, C15H27FN2O5S**

Frequencies (harmonic, cm-1): 20, 42, 46, 55, 65, 78, 82, 105, 120, 138, 148, 157, 173, 183, 208, 216, 221, 234, 244, 255, 266, 269, 288, 298, 312, 324, 339, 348, 374, 397, 409, 422, 432, 436, 454, 463, 490, 513, 525, 549, 561, 571, 577, 592, 617, 645, 648, 660, 668, 723, 747, 801, 821, 833, 861, 883, 884, 914, 918, 935, 964, 979, 997, 1010, 1015, 1036, 1044, 1058, 1064, 1072, 1092, 1092, 1095, 1104, 1118, 1134, 1139, 1156, 1162, 1177, 1194, 1209, 1214, 1225, 1238, 1254, 1262, 1271, 1284, 1305, 1311, 1320, 1335, 1342, 1357, 1366, 1379, 1399, 1401, 1404, 1408, 1420, 1421, 1424, 1442, 1451, 1469, 1477, 1479, 1496, 1498, 1500, 1506, 1508, 1515, 1518, 1526, 1563, 1594, 1730, 3011, 3029, 3037, 3047, 3055, 3058, 3062, 3064, 3076, 3083, 3091, 3098, 3102, 3104, 3112, 3122, 3137, 3149, 3151, 3167, 3167, 3173, 3528, 3642, 3646, 3647, 3855
Zero-point energy: 1133.4 kJ/mol
Entropy at 298.15 K (vibrations below 60 cm^-1 counted as 60): 700.9 J/(mol K)
Rotational constants (GHz): 0.289, 0.216, 0.176

51
CC(=O)N[C@]1([C@H](C)CCO)C[C@]2(S(N)(=O)=O)C[C@@H](C)[C@H]2C[C@]1(O)F
C -0.395 -3.039 -2.739
F -2.683 1.270 -0.006
C -1.334 -1.057 -1.485
H -3.153 0.022 -2.028
C -1.163 -1.352 2.104
C -1.342 1.265 -0.375
O -1.364 1.671 -1.693
H -2.582 -0.754 0.835
O 3.110 2.606 -0.563
H -0.057 0.776 1.844
H 2.415 3.673 1.214
O 0.840 -2.374 -3.016
H -3.029 -1.614 -2.674
H 0.880 -1.301 0.518
H 1.020 -0.732 -1.126
N -1.584 -0.818 0.928
H -0.232 3.100 -0.090
H 1.100 -2.589 -3.913
H -0.799 -0.600 -2.318
H -0.449 1.858 -1.956
C 2.381 0.777 1.659
O 1.294 1.774 -2.011
H 4.169 0.673 -1.604
C 1.416 0.757 0.432
O 0.001 -1.432 2.475
H 1.280 1.764 3.311
H -3.259 -1.834 2.515
H 2.873 -0.251 -2.166
H 1.451 4.076 2.638
C 0.677 -0.459 -0.132
C 1.573 1.967 2.282
N 3.246 0.312 -1.415
C -2.283 -1.841 2.995
H -3.434 -1.384 -0.987
C -0.625 2.301 0.539
C -0.907 -2.535 -1.407
C 2.163 3.362 2.222
H -2.044 -2.851 3.318
H -2.316 -1.208 3.880
C 0.447 1.570 1.296
H -0.127 -2.707 -0.667
H -0.236 -4.119 -2.699
C -2.826 -0.987 -1.804
H -1.120 -2.826 -3.530
H 3.429 0.960 1.435
H 3.070 3.412 2.825
S 2.249 1.536 -0.957
H -1.759 -3.148 -1.106
H 2.267 -0.137 2.237
C -0.874 -0.261 -0.233
H -1.377 2.730 1.199

**CC(=O)N[C@]1([C@H](C)CCO)C[C@]2(S(N)(=O)=O)C[C@@H](C)[C@@H]2C[C@@]1(O)F, C15H27FN2O5S**

Frequencies (harmonic, cm-1): 42, 46, 52, 60, 73, 76, 85, 100, 120, 126, 143, 158, 170, 181, 194, 210, 232, 239, 248, 253, 259, 267, 279, 286, 298, 310, 331, 344, 360, 384, 399, 405, 413, 429, 454, 468, 493, 515, 528, 547, 569, 588, 603, 610, 638, 654, 660, 698, 731, 791, 796, 804, 815, 838, 843, 887, 913, 920, 939, 947, 961, 994, 1012, 1020, 1034, 1051, 1056, 1062, 1064, 1071, 1079, 1084, 1091, 1100, 1120, 1148, 1150, 1172, 1179, 1185, 1193, 1195, 1212, 1223, 1246, 1260, 1273, 1280, 1292, 1303, 1315, 1326, 1335, 1344, 1351, 1362, 1374, 1377, 1384, 1393, 1399, 1413, 1415, 1435, 1462, 1471, 1476, 1484, 1493, 1499, 1501, 1502, 1508, 1512, 1512, 1532, 1540, 1566, 1593, 1712, 3014, 3024, 3029, 3049, 3058, 3063, 3070, 3072, 3078, 3087, 3094, 3100, 3101, 3109, 3118, 3123, 3129, 3135, 3136, 3139, 3157, 3162, 3392, 3540, 3648, 3651, 3859
Zero-point energy: 1134.4 kJ/mol
Entropy at 298.15 K (vibrations below 60 cm^-1 counted as 60): 703.0 J/(mol K)
Rotational constants (GHz): 0.266, 0.215, 0.159

51
CC(=O)N[C@]1([C@H](C)CCO)C[C@]2(S(N)(=O)=O)C[C@@H](C)[C@@H]2C[C@@]1(O)F
H 3.526 2.200 -1.124
C -1.053 0.943 1.296
H -0.324 -2.870 4.275
H 1.344 -2.859 -2.369
O 3.403 1.553 -3.089
S 1.327 -2.466 -0.184
H 0.555 3.532 0.082
H -1.362 -4.029 3.446
H -3.875 3.077 -2.303
C 3.058 1.407 -1.714
H 2.254 3.121 0.280
H -1.605 -0.746 -0.861
H 0.806 0.803 2.345
C 1.019 1.419 -0.192
H -0.947 -3.674 0.664
H 1.150 0.693 -2.258
C -0.569 -3.295 3.300
C -2.894 2.671 -2.532
C -2.498 1.723 -1.430
H 1.254 2.436 -2.106
C -0.454 0.911 -0.138
O 1.649 -3.514 0.735
H -2.969 2.105 -3.459
C -1.199 -2.633 0.865
H 0.312 -3.810 2.919
O 2.321 -1.499 -0.552
H 1.071 -1.524 2.281
C -0.564 -0.552 -0.615
H -0.614 0.318 3.262
H -0.662 2.499 -1.500
H -1.888 -1.690 2.716
H -2.183 3.482 -2.672
C 1.548 1.493 -1.635
H -2.178 -2.409 0.449
N 0.789 -3.158 -1.580
N -1.206 1.784 -1.052
C -0.120 -1.612 0.412
H -0.004 -0.662 -1.541
H 0.746 -4.163 -1.498
C -0.133 0.259 2.284
H 1.617 0.667 0.325
C 0.093 -1.204 1.920
F -1.201 2.277 1.672
H 3.388 0.442 -1.328
C -1.010 -2.210 2.339
O -2.274 0.328 1.381
O -3.323 0.947 -0.948
H -2.803 0.532 0.579
H 4.347 1.420 -3.178
H 1.095 2.755 1.552
C 1.239 2.780 0.477

**CC(=O)N[C@]1(C(F)(F)F)CCS[C@H]1C(=O)OCNO, C9H13F3N2O4S**

Frequencies (harmonic, cm-1): 24, 28, 46, 51, 63, 72, 76, 87, 106, 131, 153, 175, 209, 219, 247, 274, 288, 315, 327, 328, 356, 380, 413, 429, 444, 501, 537, 571, 578, 594, 611, 656, 697, 724, 743, 767, 799, 813, 862, 874, 895, 940, 978, 991, 1000, 1002, 1022, 1033, 1059, 1114, 1119, 1145, 1192, 1205, 1221, 1228, 1248, 1253, 1271, 1287, 1306, 1325, 1328, 1343, 1377, 1380, 1404, 1423, 1476, 1479, 1494, 1497, 1501, 1509, 1547, 1772, 1784, 3055, 3066, 3078, 3108, 3128, 3130, 3146, 3148, 3168, 3184, 3507, 3642, 3834
Zero-point energy: 627.5 kJ/mol
Entropy at 298.15 K (vibrations below 60 cm^-1 counted as 60): 611.1 J/(mol K)
Rotational constants (GHz): 0.558, 0.284, 0.246

32
CC(=O)N[C@]1(C(F)(F)F)CCS[C@H]1C(=O)OCNO
C 0.237 -1.724 0.146
N 1.738 -0.142 -3.671
C -1.014 0.483 -0.334
C 1.146 0.531 0.813
S -0.972 2.166 0.326
O -1.142 -0.264 -2.609
C -2.356 -0.847 3.699
N -0.747 -0.447 1.944
H -3.390 -0.562 3.866
C -0.118 -0.316 0.644
O -2.914 -0.886 1.377
F 0.929 -1.689 -0.998
H 1.657 1.909 -3.512
F -0.839 -2.474 -0.050
H 1.747 0.449 -0.089
H 0.649 2.241 2.081
C -2.061 -0.726 2.224
H -2.033 0.110 -0.291
H 3.588 -0.328 -3.332
O 0.517 1.144 -2.046
H 1.387 2.670 0.532
C 0.705 1.983 1.026
H -0.129 -0.361 2.731
H 1.743 0.166 1.650
O 2.834 -0.212 -2.750
H 0.166 1.086 -4.088
F 1.009 -2.347 1.048
C -0.569 0.402 -1.785
H -2.234 -1.889 3.994
H 1.159 -0.945 -3.454
H -1.700 -0.232 4.312
C 1.008 1.049 -3.402